# Heats of reaction, calculated (isolated molecules, 298.15 K, from a machine-learned potential, ±0.03 eV)

| reaction | type | ΔH (eV) | Gibbs energy of reaction (eV) |
| --- | --- | --- | --- |
| PCOc1ccccc1 + ClCl → PCOc1cccc(Cl)c1 + Cl | chlorination of the aromatic ring | -1.279 | -1.258 |
| PCOc1ccccc1 + ClCl → PCOc1ccc(Cl)cc1 + Cl | chlorination of the aromatic ring | -1.255 | -1.230 |
| FC(F)C1=NCCO1 + C → CC1=NCCO1 + FCF | exchange of groups with methane | -0.034 | -0.105 |
| FC(F)C1=NCCO1 + ClCl → FC(F)C1=NCC(Cl)O1 + Cl | chlorination of a saturated carbon | -1.334 | -1.287 |
| CP(C)CN=Cc1ccc([N+](=O)[O-])cc1 + [H][H] → CP(C)CNCc1ccc([N+](=O)[O-])cc1 | hydrogenation of the C=N bond | -0.707 | -0.342 |
| CP(C)CN=Cc1ccc([N+](=O)[O-])cc1 + ClCl → CP(C)CN=Cc1ccc([N+](=O)[O-])cc1Cl + Cl | chlorination of the aromatic ring | -1.173 | -1.140 |